Isomers, calculated (gas phase, 298.15 K):

**C9H13NO4 (±3 kJ/mol)**

isomer	ΔH relative to the lowest isomer listed (kJ/mol)
C=C[C@@H](CC(C)=O)OC/C=C/[N+](=O)[O-]	507
C=C[C@@H](OC(=O)C[N+](=O)[O-])C1CCC1	471
C=C[C@@H](OC(=O)CC1CCC1)[N+](=O)[O-]	458
C=C[C@H](C[C@H](C=C)C(=O)OC)[N+](=O)[O-]	440
C=C[C@@H](CC(=O)O)C[C@H](C=C)[N+](=O)[O-]	395
C=C(CO/C=C\OC(C)=O)NC(C)=O	173
C=C(CO/C=C\NC(C)=O)OC(C)=O	165
C=C[C@@H](OC/C=C/CC(=O)O)C(N)=O	141
C=C[C@@H](CC(=O)O)OC/C=C/C(N)=O	137
C=C(CO/C=C\CC(=O)O)NC(C)=O	127
C=C[C@@H](NC(C)=O)OC(=O)CC(C)=O	78
CC(=O)C[C@@H]1C(=O)OC[C@H]1NC(C)=O	0

**C16H16N2O5 (±1.4 kJ/mol)**

isomer	ΔH relative to the lowest isomer listed (kJ/mol)
COC(=O)NCc1ccccc1/C=N\c1cc(C(=O)OC)co1	24
COC(=O)NCc1ccccc1/C=N/c1cc(C(=O)OC)co1	0

**C9H10F2O2 (±1 kJ/mol)**

isomer	ΔH relative to the lowest isomer listed (kJ/mol)
COC(=O)/C=C/C=C\C=C/C(F)F	16
COC(=O)/C=C/C=C\C=C\C(F)F	9
COC(=O)/C=C/C=C/C=C\C(F)F	8
COC(=O)/C=C/C=C/C=C/C(F)F	0

**C6H7NO (±0.8 kJ/mol)**

isomer	ΔH relative to the lowest isomer listed (kJ/mol)
C#CC/C(C=O)=N/C	22
C#CC/C(C=O)=N\C	0

**C9H14O (±1.9 kJ/mol)**

isomer	ΔH relative to the lowest isomer listed (kJ/mol)
C=CCO[C@@H](C=C)C1CC1	113
CC#C[C@@H](O)CC1CCC1	100
CC(=O)[C@@H]1C[C@H]1C1CCC1	0

**C19H31N3O (±1.4 kJ/mol)**

isomer	ΔH relative to the lowest isomer listed (kJ/mol)
NC(=O)[C@@H]1CC[C@@H]2C[C@H](/N=C\[C@H]3CCN[C@@H]4CC[C@H]4C3)C[C@H]2C1	16
NC(=O)[C@@H]1CC[C@@H]2C[C@@H](/N=C/[C@H]3CCN[C@@H]4CC[C@H]4C3)C[C@H]2C1	1
NC(=O)[C@@H]1CC[C@H]2C[C@@H](/N=C/[C@H]3CCN[C@@H]4CC[C@@H]4C3)C[C@H]2C1	1
NC(=O)[C@@H]1CC[C@@H]2C[C@@H](/N=C/[C@@H]3CCN[C@H]4CC[C@H]4C3)C[C@H]2C1	0

**C9H10BNO3 (±1 kJ/mol)**

isomer	ΔH relative to the lowest isomer listed (kJ/mol)
O=C(/C=C/B(O)O)Cc1ccncc1	12
O=C(/C=C\B(O)O)Cc1ccncc1	0

**C8H7ClO2S (±0.9 kJ/mol)**

isomer	ΔH relative to the lowest isomer listed (kJ/mol)
O=C(/C=C(/O)c1cccs1)CCl	55
O=C(/C=C(\O)c1cccs1)CCl	0